# Conformers of CC(C)(C)[C@@H]1C[C@@H](/N=N\c2cnc(O)c(S(=O)(=O)CC(F)F)n2)C1 (computed, gas phase, atoms numbered as in the SMILES, hydrogens last, ±0.4 kJ/mol)

conformer	shape	ΔE (kJ/mol)
1	C1-C2-C5-C6 51°; C6-C7-N8-N9 -156°; N8-N9-C10-C11 133°; N12-C13-O14-H39 178°; C13-C15-S16-O17 8°; hydrogen bond O14-H···O17 1.79 Å	0.00
2	C1-C2-C5-C6 177°; C6-C7-N8-N9 -57°; N8-N9-C10-C11 146°; N12-C13-O14-H39 178°; C13-C15-S16-O17 6°; hydrogen bond O14-H···O17 1.80 Å	4.32
3	C1-C2-C5-C6 -66°; C6-C7-N8-N9 -104°; N8-N9-C10-C11 -139°; N12-C13-O14-H39 -177°; C13-C15-S16-O17 -10°; hydrogen bond O14-H···O17 1.80 Å	6.97